Calculated enthalpies of isomers of C14H22FN3S (gas phase, 298.15 K, machine-learned potential, ±0.3 kcal/mol)

isomer: ΔH relative to the lowest isomer listed (kcal/mol)
F[C@H]1CC[C@H]2CCCC[C@H]2[C@H](CNc2csnn2)C1: 0.0
F[C@H]1CC[C@H]2CCCC[C@@H]2[C@@H](CNc2csnn2)C1: 1.2
F[C@H]1CC[C@H]2CCCC[C@@H]2[C@H](CNc2csnn2)C1: 2.0
F[C@H]1CC[C@H]2CCCC[C@H]2[C@@H](CNc2csnn2)C1: 2.6